# Conformers, calculated (gas phase, atoms numbered as in the SMILES, hydrogens last, machine-learned potential, ±0.4 kJ/mol)

## O=C(NCCc1ccccc1)c1cccc(Cl)c1

conformer: shape, energy above the lowest (kJ/mol)
1: O1-C2-N3-C4 11°; C2-N3-C4-C5 77°; N3-C4-C5-C6 56°; C4-C5-C6-C7 -94°; O1-C2-C12-C13 28°, 0.0
2: O1-C2-N3-C4 -10°; C2-N3-C4-C5 -78°; N3-C4-C5-C6 -57°; C4-C5-C6-C7 96°; O1-C2-C12-C13 151°, 1.0
3: O1-C2-N3-C4 -9°; C2-N3-C4-C5 -76°; N3-C4-C5-C6 -57°; C4-C5-C6-C7 95°; O1-C2-C12-C13 -159°, 1.1
4: O1-C2-N3-C4 7°; C2-N3-C4-C5 75°; N3-C4-C5-C6 57°; C4-C5-C6-C7 82°; O1-C2-C12-C13 159°, 1.1
5: O1-C2-N3-C4 -6°; C2-N3-C4-C5 160°; N3-C4-C5-C6 56°; C4-C5-C6-C7 75°; O1-C2-C12-C13 21°, 3.3

## NCC[C@@H](CCO)C(=O)O

1: H11-N1-C2-C3 169°; N1-C2-C3-C4 -91°; C2-C3-C4-C5 54°; C3-C4-C5-C6 70°; C4-C5-C6-O7 -64°; hydrogen bond O7-H···N1 1.94 Å, 0.0
2: H11-N1-C2-C3 80°; N1-C2-C3-C4 -58°; C2-C3-C4-C5 175°; C3-C4-C5-C6 53°; C4-C5-C6-O7 77°; hydrogen bond O7-H···O9 1.89 Å, 0.1
3: H11-N1-C2-C3 -178°; N1-C2-C3-C4 53°; C2-C3-C4-C5 162°; C3-C4-C5-C6 -71°; C4-C5-C6-O7 -57°, 0.4
4: H11-N1-C2-C3 -176°; N1-C2-C3-C4 -177°; C2-C3-C4-C5 179°; C3-C4-C5-C6 -170°; C4-C5-C6-O7 -55°, 0.6
5: H11-N1-C2-C3 -177°; N1-C2-C3-C4 174°; C2-C3-C4-C5 67°; C3-C4-C5-C6 172°; C4-C5-C6-O7 52°; hydrogen bond O7-H···O9 2.18 Å, 2.5

## COC(=O)[C@@H](C#N)Cc1ccc(F)cc1

1: C1-O2-C3-O4 1°; O2-C3-C5-C6 -5°; C3-C5-C8-C9 -60°; C5-C8-C9-C10 93°, 0.0
2: C1-O2-C3-O4 1°; O2-C3-C5-C6 91°; C3-C5-C8-C9 67°; C5-C8-C9-C10 -97°, 1.7
3: C1-O2-C3-O4 2°; O2-C3-C5-C6 87°; C3-C5-C8-C9 69°; C5-C8-C9-C10 -97°, 1.8

## N#Cc1ccc(/C=C/O)cc1

1: C5-C6-C7-C8 -14°; C7-C8-O9-H16 -1°, 0.0
2: C5-C6-C7-C8 -18°; C7-C8-O9-H16 177°, 3.8

## N#Cc1ccc(/C=C\O)cc1

1: C5-C6-C7-C8 180°; C7-C8-O9-H16 -180°, 0.0
2: C5-C6-C7-C8 40°; C7-C8-O9-H16 6°, 1.0

## COCc1nnc(OC)nc1N[C@@H](Cl)[C@@]1(OC)CSCS1

1: C1-O2-C3-C4 179°; O2-C3-C4-N5 130°; N6-C7-O8-C9 1°; N10-C11-N12-C13 3°; C11-N12-C13-Cl14 121°; hydrogen bond N12-H···O2 2.05 Å, 0.0
2: C1-O2-C3-C4 -180°; O2-C3-C4-N5 134°; N6-C7-O8-C9 0°; N10-C11-N12-C13 0°; C11-N12-C13-Cl14 89°; hydrogen bond N12-H···O2 2.02 Å, 2.2
3: C1-O2-C3-C4 -67°; O2-C3-C4-N5 132°; N6-C7-O8-C9 179°; N10-C11-N12-C13 13°; C11-N12-C13-Cl14 86°; hydrogen bond N12-H···O2 2.13 Å, 5.5
4: C1-O2-C3-C4 -65°; O2-C3-C4-N5 136°; N6-C7-O8-C9 1°; N10-C11-N12-C13 -10°; C11-N12-C13-Cl14 134°; hydrogen bond N12-H···O2 1.97 Å, 7.5
5: C1-O2-C3-C4 -69°; O2-C3-C4-N5 132°; N6-C7-O8-C9 -178°; N10-C11-N12-C13 7°; C11-N12-C13-Cl14 122°; hydrogen bond N12-H···O2 2.06 Å, 10.6